**Bond strengths, computed (gas phase, 298.15 K, some bonds left out, machine-learned potential, ±2 kJ/mol)**

O=CC1CCN(CO)CC1:

bond	radicals formed	bond dissociation enthalpy (kJ/mol)
C-C	formyl radical, [CH]=O + OCN1CC[CH]CC1	346.8
C-N	O=CC1CC[N]CC1 + [CH2]O	347.3
C-O	[CH2]N1CCC(C=O)CC1 + hydroxyl radical, [OH]	378.8
C-H	O=[C]C1CCN(CO)CC1 + hydrogen atom, [H]	373.7
C-H	O=C[C]1CCN(CO)CC1 + hydrogen atom, [H]	364.0
C-H	O=CC1[CH]CN(CO)CC1 + hydrogen atom, [H]	420.6
C-H	O=CC1C[CH]N(CO)CC1 + hydrogen atom, [H]	383.2
C-H	O=CC1CCN([CH]O)CC1 + hydrogen atom, [H]	395.2
O-H	[O]CN1CCC(C=O)CC1 + hydrogen atom, [H]	438.9

O=CC1CCN(Cl)CC1:

bond	radicals formed	bond dissociation enthalpy (kJ/mol)
C-C	formyl radical, [CH]=O + ClN1CC[CH]CC1	344.9
Cl-N	O=CC1CC[N]CC1 + chlorine atom, [Cl]	248.8
C-H	O=[C]C1CCN(Cl)CC1 + hydrogen atom, [H]	374.1
C-H	O=C[C]1CCN(Cl)CC1 + hydrogen atom, [H]	365.5
C-H	O=CC1[CH]CN(Cl)CC1 + hydrogen atom, [H]	421.3